Computed conformers (gas phase, atoms numbered as in the SMILES, hydrogens last, from a machine-learned potential, ±0.1 kcal/mol)

**C=Cc1ncccc1C(=C)C**

conformer  shape                                ΔE (kcal/mol)
1          C1-C2-C3-N4 -8°; C7-C8-C9-C10 -72°   0.00
2          C1-C2-C3-N4 -154°; C7-C8-C9-C10 62°  1.58

**C=Cc1ncccc1C(C)=O**

conformer  shape                                ΔE (kcal/mol)
1          C1-C2-C3-N4 5°; C7-C8-C9-C10 28°     0.00
2          C1-C2-C3-N4 -12°; C7-C8-C9-C10 138°  0.68
3          C1-C2-C3-N4 146°; C7-C8-C9-C10 122°  1.16
4          C1-C2-C3-N4 144°; C7-C8-C9-C10 -58°  3.63

**C=Cc1ncccc1C1CC1**

conformer  shape                                ΔE (kcal/mol)
1          C1-C2-C3-N4 1°; C7-C8-C9-C10 105°    0.00
2          C1-C2-C3-N4 152°; C7-C8-C9-C10 -7°   2.20
3          C1-C2-C3-N4 159°; C7-C8-C9-C10 114°  2.29

**C=Cc1ncccc1O**

conformer  shape                               ΔE (kcal/mol)
1          C1-C2-C3-N4 0°; C7-C8-O9-H16 1°     0.00
2          C1-C2-C3-N4 -180°; C7-C8-O9-H16 0°  1.06